Computed vibrations of COC(=O)COC(=O)/C=C/C(C)C, C9H14O4 (gas phase, harmonic):

Vibrational wavenumbers, cm⁻¹: 24, 29, 42, 82, 109, 113, 145, 149, 163, 227, 232, 250, 265, 308, 339, 365, 396, 410, 469, 551, 579, 703, 730, 755, 858, 880, 916, 935, 944, 964, 977, 1013, 1025, 1059, 1112, 1134, 1166, 1187, 1198, 1217, 1225, 1259, 1295, 1308, 1331, 1348, 1388, 1402, 1420, 1421, 1469, 1482, 1495, 1497, 1497, 1509, 1509, 1518, 1712, 1787, 1826, 3032, 3034, 3042, 3068, 3092, 3106, 3112, 3119, 3122, 3143, 3151, 3151, 3184, 3197
Zero-point energy: 140.5 kcal/mol
Entropy at 298.15 K (vibrations below 60 cm^-1 counted as 60): 511.7 J/(mol K)
Rotational constants (GHz): 2.235, 0.275, 0.263